Computed heats of reaction (isolated molecules, 298.15 K, from a machine-learned potential, ±0.7 kcal/mol)

| reaction | ΔH (kcal/mol) | ΔG (kcal/mol) |
| --- | --- | --- |
| CC(C)(C)C1CC(=O)N(C(=O)O)C1 + methanol (CO) = COC(=O)N1CC(C(C)(C)C)CC1=O + water (O) | 1.9 | 2.5 |
| CC(C)(C)C1CC(=O)N(C(=O)O)C1 + chlorine (ClCl) = CC(C)(CCl)C1CC(=O)N(C(=O)O)C1 + hydrogen chloride (Cl) | -28.1 | -27.3 |
| CS(=O)(=O)c1ccc2nc(CN)[nH]c2c1 + nitric acid (O[N+](=O)[O-]) = CS(=O)(=O)c1ccc2nc(CN)[nH]c2c1[N+](=O)[O-] + water (O) | -23.4 | -21.4 |
| CS(=O)(=O)c1ccc2nc(CN)[nH]c2c1 + chlorine (ClCl) = NCc1nc2ccc(S(=O)(=O)CCl)cc2[nH]1 + hydrogen chloride (Cl) | -23.6 | -22.8 |
| CCCC(=O)N(C)CCc1ccccc1 + nitric acid (O[N+](=O)[O-]) = CCCC(=O)N(C)CCc1cccc([N+](=O)[O-])c1 + water (O) | -30.7 | -29.5 |
| CCCC(=O)N(C)CCc1ccccc1 + chlorine (ClCl) = CCCC(=O)N(C)CCc1ccccc1Cl + hydrogen chloride (Cl) | -29.0 | -29.0 |
| C=Cc1ccc(C(C)=O)o1 + chlorine (ClCl) = C=Cc1ccc(C(=O)CCl)o1 + hydrogen chloride (Cl) | -23.7 | -22.9 |
| C=Cc1ccc(C(C)=O)o1 + hydroxylamine (NO) = C=Cc1ccc(C(C)=NO)o1 + water (O) | -10.7 | -8.5 |
| CC(CO)ON=O + chlorine (ClCl) = O=NOC(CO)CCl + hydrogen chloride (Cl) | -26.4 | -25.9 |
| CC(CO)ON=O = C=C(C)ON=O + water (O) | 8.8 | -2.2 |
| CC(C)(CO)CC#N = CC(C)(C=O)CC#N + hydrogen ([H][H]) | 18.2 | 9.4 |
| CC(C)(CO)CC#N + water (O) = CC(C)(CO)CC(N)=O | -17.0 | -5.1 |
| Nc1ccc(O)s1 + nitric acid (O[N+](=O)[O-]) = Nc1cc([N+](=O)[O-])c(O)s1 + water (O) | -37.1 | -34.7 |
| Nc1ccc(O)s1 + chlorine (ClCl) = Nc1sc(O)cc1Cl + hydrogen chloride (Cl) | -29.2 | -28.8 |
| O=P(O)(O)CCCCC1CC1 + methane (C) = ethylcyclopropane (CCC1CC1) + CCCP(=O)(O)O | 2.9 | 0.5 |
| O=P(O)(O)CCCCC1CC1 + chlorine (ClCl) = O=P(O)(O)CC(Cl)CCC1CC1 + hydrogen chloride (Cl) | -30.3 | -28.5 |